Conformers, calculated (isolated molecules, atoms numbered as in the SMILES, hydrogens last, ±0.4 kJ/mol)

COC/C=C\C=C/[SiH3]:

| conformer | shape | relative energy (kJ/mol) |
| --- | --- | --- |
| 1 | C1-O2-C3-C4 72°; O2-C3-C4-C5 -122°; C4-C5-C6-C7 180° | 0.0 |
| 2 | C1-O2-C3-C4 176°; O2-C3-C4-C5 138°; C4-C5-C6-C7 180° | 1.0 |
| 3 | C1-O2-C3-C4 -67°; O2-C3-C4-C5 -39°; C4-C5-C6-C7 178° | 3.6 |
| 4 | C1-O2-C3-C4 67°; O2-C3-C4-C5 42°; C4-C5-C6-C7 179° | 3.7 |

COC/C=C\C=C\[SiH3]:

| conformer | shape | relative energy (kJ/mol) |
| --- | --- | --- |
| 1 | C1-O2-C3-C4 -72°; O2-C3-C4-C5 121°; C4-C5-C6-C7 179° | 0.0 |
| 2 | C1-O2-C3-C4 176°; O2-C3-C4-C5 132°; C4-C5-C6-C7 -179° | 1.2 |
| 3 | C1-O2-C3-C4 70°; O2-C3-C4-C5 27°; C4-C5-C6-C7 -179° | 3.4 |
| 4 | C1-O2-C3-C4 -179°; O2-C3-C4-C5 0°; C4-C5-C6-C7 -180° | 4.0 |
| 5 | C1-O2-C3-C4 79°; O2-C3-C4-C5 133°; C4-C5-C6-C7 179° | 7.0 |